# Bond lengths and angles of CC(=O)c1noc(O[C@@H](Cl)N(c2nnns2)[Si](C)(C)C)n1 (calculated, gas phase, atoms numbered as in the SMILES, hydrogens last)

bond,length (Å)
C1-C2,1.499
C2=O3,1.208
C2-C4,1.497
C4:N5,1.305
N5:O6,1.406
O6:C7,1.330
C7-O8,1.318
O8-C9,1.444
C9-Cl10,1.783
C9-N11,1.406
N11-C12,1.372
C12:N13,1.318
N13:N14,1.347
N14:N15,1.274
N15:S16,1.689
N11-Si17,1.818
Si17-C18,1.854
Si17-C19,1.850
Si17-C20,1.860
C7:N21,1.293
N21:C4,1.374
S16:C12,1.713

angle,value (degrees)
C1-C2-O3,124.3
C1-C2-C4,116.8
O3-C2-C4,118.9
C2-C4-N5,121.6
C2-C4-N21,123.1
N5-C4-N21,115.3
C4-N5-O6,103.3
N5-O6-C7,105.0
O6-C7-O8,115.2
O6-C7-N21,115.7
O8-C7-N21,129.0
C7-O8-C9,113.1
O8-C9-Cl10,103.5
O8-C9-N11,112.5